**Geometry (calculated, isolated molecules, Å, at the energy minimum)**

46
C14H27NO3Si
H 2.43 -0.50 -1.78
H 1.29 -1.35 -2.78
H 1.63 -3.64 -2.66
H -2.33 -2.04 -2.04
H 1.88 2.59 2.47
N 0.48 2.18 0.93
H -1.61 -1.34 2.44
H -1.41 0.10 -1.74
C 0.70 -1.27 -0.65
H -1.81 3.90 2.73
H -1.07 -2.04 -3.29
H -1.52 1.78 1.40
H 0.06 5.62 2.46
H 1.47 -1.57 0.07
H -1.91 -3.23 0.67
C -1.01 3.78 2.00
C 0.90 0.81 0.73
Si -0.19 -2.88 -1.11
H 1.13 0.30 1.68
C -1.23 -0.56 0.79
H -1.84 -3.55 -2.82
H 1.92 -4.17 -1.00
H 0.52 4.22 3.45
C -0.66 2.31 1.83
C -0.59 0.67 -1.31
H 0.35 0.74 -3.28
H 1.27 1.51 -2.00
C 0.63 0.66 -2.23
H 0.72 -5.00 -2.00
H -1.27 -4.75 0.05
O 1.29 4.32 1.54
C 1.37 -0.67 -1.93
C 0.22 4.54 2.44
C -0.09 -0.06 -0.06
O -2.38 -0.66 0.45
H -0.45 1.86 2.81
C -1.00 -3.74 0.35
O -0.83 -0.98 2.01
C -1.48 -2.59 -2.44
H -1.35 4.18 1.04
C 1.15 -4.02 -1.76
H -0.32 -3.81 1.20
H -0.94 1.67 -1.09
C 1.59 2.95 1.46
H 2.44 2.85 0.79
H 1.83 0.84 0.16
SMILES: C[Si](C)(C)[C@H]1CCC[C@@]1(CN1CCCOC1)C(=O)O

30
C9H18F2Si
H 1.25 -1.15 -0.08
C -0.80 -1.44 -0.61
H -2.30 0.43 1.59
H -1.76 -0.97 -0.39
H 2.55 1.02 1.67
H 1.65 0.73 -1.50
H -1.55 1.55 2.72
H -0.49 -2.73 -2.36
H 1.45 -1.40 -2.57
H -0.50 -1.80 2.59
H -0.78 -2.37 -0.04
C 1.58 1.52 1.77
H 1.25 -1.61 2.63
C -1.48 1.14 1.70
C 0.30 -1.08 2.73
C -0.33 1.39 -1.75
H -1.57 -1.38 -2.65
C 0.37 -0.51 -0.21
C 0.66 0.27 -1.50
F -0.14 1.92 -2.99
H 1.53 1.92 2.79
H 0.41 -0.41 -3.58
F -0.12 2.41 -0.87
H 0.24 -0.69 3.74
C -0.66 -1.68 -2.13
H -1.37 1.09 -1.67
H -1.64 1.96 1.01
C 0.53 -0.81 -2.58
H 1.55 2.35 1.07
Si 0.18 0.32 1.48
SMILES: C[Si](C)(C)[C@H]1CCC[C@H]1C(F)F

27
C8H17FSi
C 0.17 -1.84 -1.17
H 3.24 1.33 0.47
C -0.09 0.77 0.41
C 1.76 0.71 2.00
Si -1.00 -0.46 -0.68
H 0.55 -2.37 -0.30
H -0.34 0.46 2.58
C -2.44 -1.17 0.28
H -2.31 1.20 -1.97
H -0.34 -2.57 -1.81
H 0.37 -0.91 1.75
H 1.73 1.73 2.40
C 2.33 0.74 0.59
H 2.34 0.10 2.69
F 1.21 2.72 -0.08
H -2.14 -0.29 -2.88
C 1.19 1.33 -0.23
H 1.03 -1.46 -1.73
H -2.10 -1.69 1.17
H -0.76 1.62 0.56
H 2.52 -0.28 0.24
H -3.12 -0.38 0.59
C 0.34 0.19 1.78
H -0.80 0.84 -2.79
C -1.62 0.40 -2.22
H -3.01 -1.88 -0.33
H 1.28 1.15 -1.30
SMILES: C[Si](C)(C)[C@H]1CCC[C@@H]1F

54
C20H30F2OSi
H 2.73 4.17 0.55
H 2.46 -4.16 2.39
C -0.42 -2.40 2.07
H 3.59 0.79 -0.21
H -2.01 2.21 2.21
H 2.05 -2.27 -1.72
F -1.61 -0.77 3.31
H 2.24 1.47 -2.81
H 0.43 -3.55 3.67
H -2.11 -0.86 0.90
C -1.12 3.24 -0.35
H 0.97 2.69 -2.88
C 1.31 1.81 -2.34
C 1.83 -3.10 0.63
H 2.93 1.32 1.33
C 1.69 -3.54 1.94
O -0.81 0.24 -0.23
H 1.86 4.68 -0.89
H -0.21 0.69 1.70
C -2.05 -1.63 -1.06
C -0.02 2.43 0.39
H 1.11 -0.81 -1.49
C -0.28 -1.93 0.76
C 2.66 0.97 0.33
H -1.93 -1.99 -3.16
H -2.95 2.12 -0.68
H -2.58 -2.22 2.36
C 0.56 -3.20 2.66
C 1.08 -1.90 -1.41
H -2.33 -2.66 -0.81
C -2.11 1.69 1.26
C -1.64 -2.07 2.89
H -1.03 3.14 -1.43
H 0.43 -2.41 -3.39
C 0.86 -2.30 0.03
H 0.23 2.98 1.31
H -2.97 -1.07 -1.21
C 2.48 3.89 -0.48
C -0.73 1.17 0.87
H -2.86 0.91 1.40
H -1.04 -0.58 -2.63
H 2.71 -3.38 0.06
C -2.47 2.66 0.13
H 2.15 0.01 0.45
C -1.27 -1.61 -2.37
C -1.34 -1.03 0.15
C 0.01 -2.43 -2.38
F -1.70 -2.83 4.01
H -1.03 4.30 -0.12
H -0.20 -3.47 -2.15
H -3.16 3.43 0.46
H 0.56 1.03 -2.45
Si 1.60 2.24 -0.54
H 3.41 3.87 -1.05
SMILES: C[Si](C)(C)[C@H]1CCC[C@H]1O[C@H]1CCCCc2cccc(C(F)F)c21

54
C20H30F2OSi
C -2.62 -0.76 2.47
C 2.72 1.57 -3.15
H -2.83 -1.83 2.40
H -2.92 -0.73 -3.07
H -1.45 2.48 -1.65
H 0.69 -2.96 -0.63
H -0.74 1.89 2.30
H -2.03 0.70 -3.57
C -0.81 -1.19 4.87
H 2.82 -1.30 0.70
F 3.22 3.67 -1.59
H -0.85 -2.57 1.05
C 1.85 -1.31 0.18
C 2.42 0.59 -4.08
H -0.95 -2.27 4.83
C -0.81 -0.85 -2.71
H -1.58 -0.78 5.53
C 2.26 2.86 -1.07
H 3.59 2.19 -3.28
Si -0.92 -0.43 3.16
F 2.78 2.32 0.07
C -2.50 0.60 -1.46
C 1.89 1.77 -2.05
H -1.95 2.07 -0.02
H 0.23 -3.38 2.17
H -0.80 -1.42 -1.78
C -2.11 -0.05 -2.78
C 0.45 -1.20 2.11
H -2.73 -0.33 1.47
C -0.62 1.41 3.28
H 1.93 -3.46 0.51
H 1.02 -0.94 -4.63
H -0.79 -1.57 -3.53
H -1.33 1.88 3.97
C 0.16 -2.56 1.45
C 1.19 -2.69 0.30
H 0.34 1.93 0.02
C -1.53 1.66 -0.94
C 0.43 0.00 -2.81
H -2.61 -0.18 -0.70
H 1.42 3.49 -0.78
H 0.16 -0.99 5.33
O -0.24 -0.01 0.16
C -0.12 1.17 -0.62
H 1.32 -1.31 2.77
H 0.38 1.63 3.64
H -3.38 -0.32 3.12
H 3.06 0.42 -4.93
C 0.75 0.98 -1.86
H 1.42 0.57 1.24
H -3.48 1.07 -1.56
C 0.92 -0.35 0.93
H 2.04 -1.00 -0.85
C 1.27 -0.18 -3.90
SMILES: C[Si](C)(C)[C@H]1CCC[C@H]1O[C@@H]1CCCCc2cccc(C(F)F)c21